**Calculated binding of pairs of molecules (gas phase, best geometry found, against the relaxed molecules far apart, ±0.004 eV)**

{"pair": "CC(=C=O)CN with fluoromethane (CF)", "interaction_energy_ev": -0.168}
{"pair": "O/C=C/Br with phenol (Oc1ccccc1)", "interaction_energy_ev": -0.317}
{"pair": "CC(=O)[C@@H](O)S with methane (C)", "interaction_energy_ev": -0.084}
{"pair": "O=C[C@@H]1CCO1 with uracil (O=c1cc[nH]c(=O)[nH]1)", "interaction_energy_ev": -0.479}
{"pair": "CC(C)CS with acetone (CC(C)=O)", "interaction_energy_ev": -0.188}
{"pair": "NC/C=C/P with aniline (Nc1ccccc1)", "interaction_energy_ev": -0.329}